# Computed heats of reaction (isolated molecules, 298.15 K, from a machine-learned potential, ±0.03 eV)

| reaction | type | reaction enthalpy (eV) | Gibbs energy of reaction (eV) |
| --- | --- | --- | --- |
| CC(=O)OCC=CC(=O)COC(C)=O + hydrogen bromide, Br ⇌ CC(=O)OCC(=O)CC(Br)COC(C)=O | addition of hydrogen bromide to the C=C bond | -0.734 | -0.216 |
| CC(=O)OCC=CC(=O)COC(C)=O + water, O ⇌ acetic acid, CC(=O)O + CC(=O)OCC=CC(=O)CO | hydrolysis of the C(=O)-O bond | 0.015 | -0.066 |
| CC(=O)OCC=CC(=O)COC(C)=O + methane, C ⇌ C=CCOC(C)=O + CC(=O)COC(C)=O | exchange of groups with methane | 0.227 | 0.087 |
| CC(=O)OCC=CC(=O)COC(C)=O + hydrogen, [H][H] ⇌ CC(=O)OCCCC(=O)COC(C)=O | hydrogenation of the C=C bond | -1.258 | -0.877 |
| CC(=O)OCC=CC(=O)CS(C)(=O)=O + methane, C ⇌ CC(=O)OCC=CC=O + CCS(C)(=O)=O | exchange of groups with methane | 0.315 | 0.139 |
| CC(=O)OCC=CC(=O)CS(C)(=O)=O + hydrogen bromide, Br ⇌ CC(=O)OCC(Br)CC(=O)CS(C)(=O)=O | addition of hydrogen bromide to the C=C bond | -0.793 | -0.302 |
| CC(=O)OCC=CC(=O)CS(C)(=O)=O + methylamine, CN ⇌ CN=C(C=CCOC(C)=O)CS(C)(=O)=O + water, O | imine formation with methylamine | -0.051 | -0.020 |
| CC(=O)OCC=CC(=O)CS(C)(=O)=O + water, O ⇌ CC(=O)OCC=CC(O)(O)CS(C)(=O)=O | hydration of the carbonyl group | -0.264 | 0.234 |
| CC(=O)OCC=CC(=O)C[N+](=O)[O-] + water, O ⇌ CC(=O)OCC=CC(O)(O)C[N+](=O)[O-] | hydration of the carbonyl group | -0.332 | 0.209 |
| CC(=O)OCC=CC(=O)C[N+](=O)[O-] + hydrogen chloride, Cl ⇌ CC(=O)OCC(Cl)CC(=O)C[N+](=O)[O-] | addition of hydrogen chloride to the C=C bond | -0.604 | -0.084 |
| CC(=O)OCC=CC(=O)C[N+](=O)[O-] + chlorine, ClCl ⇌ O=C(C=CCOC(=O)CCl)C[N+](=O)[O-] + hydrogen chloride, Cl | chlorination of a saturated carbon | -0.994 | -0.923 |
| CC(=O)OCC=CC(=O)C[N+](=O)[O-] + hydrogen chloride, Cl ⇌ CC(=O)OCCC(Cl)C(=O)C[N+](=O)[O-] | addition of hydrogen chloride to the C=C bond | -0.585 | -0.036 |
| CC(C)(C)CC(=O)C=CCBr + hydrogen, [H][H] ⇌ CC(C)(C)CC(O)C=CCBr | hydrogenation of the C=O bond | -0.536 | -0.155 |
| CC(C)(C)CC(=O)C=CCBr + hydrogen chloride, Cl ⇌ CC(C)(C)CC(=O)C(Cl)CCBr | addition of hydrogen chloride to the C=C bond | -0.569 | -0.091 |
| CC(C)(C)CC(=O)C=CCBr + water, O ⇌ CC(C)(C)CC(=O)C(O)CCBr | addition of water to the C=C bond | -0.537 | -0.024 |
| CC(C)(C)CC(=O)C=CCBr + hydrogen cyanide, C#N ⇌ CC(C)(C)CC(O)(C#N)C=CCBr | addition of hydrogen cyanide to the carbonyl group | -0.309 | 0.197 |
| CC(C)(C)CC(=O)C=CCC(=O)O + hydrogen bromide, Br ⇌ CC(C)(C)CC(=O)C(Br)CCC(=O)O | addition of hydrogen bromide to the C=C bond | -0.723 | -0.229 |
| CC(C)(C)CC(=O)C=CCC(=O)O + hydrogen chloride, Cl ⇌ CC(C)(C)CC(=O)CC(Cl)CC(=O)O | addition of hydrogen chloride to the C=C bond | -0.609 | -0.111 |
| CC(C)(C)CC(=O)C=CCC(=O)O + methane, C ⇌ C=CCC(=O)O + CC(=O)CC(C)(C)C | exchange of groups with methane | 0.238 | 0.089 |
| CC(C)(C)CC(=O)C=CCC(=O)O + hydroxylamine, NO ⇌ CC(C)(C)CC(C=CCC(=O)O)=NO + water, O | oxime formation | -0.536 | -0.444 |
| CC(C)(C)CC(=O)C=CCC(F)(F)F + water, O ⇌ CC(C)(C)CC(=O)C(O)CCC(F)(F)F | addition of water to the C=C bond | -0.527 | -0.026 |
| CC(C)(C)CC(=O)C=CCC(F)(F)F + water, O ⇌ CC(C)(C)CC(=O)CC(O)CC(F)(F)F | addition of water to the C=C bond | -0.516 | -0.011 |
| CC(C)(C)CC(=O)C=CCC(F)(F)F + 1,3-butadiene, C=CC=C ⇌ CC(C)(C)CC(=O)C1CC=CCC1CC(F)(F)F | Diels-Alder reaction with 1,3-butadiene | -1.676 | -1.000 |
| CC(C)(C)CC(=O)C=CCC(F)(F)F + chlorine, ClCl ⇌ CC(C)(C)CC(=O)C=CC(Cl)C(F)(F)F + hydrogen chloride, Cl | chlorination of a saturated carbon | -1.034 | -1.009 |
| CC(C)(C)CC(=O)C=CCC1CC1 + hydrogen, [H][H] ⇌ CC(C)CC=CC(=O)CC(C)(C)C | opening of the three-membered ring with hydrogen | -1.645 | -1.306 |
| CC(C)(C)CC(=O)C=CCC1CC1 + bromine, BrBr ⇌ CC(C)(C)CC(=O)C(Br)C(Br)CC1CC1 | addition of bromine to the C=C bond | -1.179 | -0.648 |
| CC(C)(C)CC(=O)C=CCC1CC1 + methanol, CO ⇌ COC(O)(C=CCC1CC1)CC(C)(C)C | addition of methanol to the carbonyl group | -0.161 | 0.410 |
| CC(C)(C)CC(=O)C=CCC1CC1 + hydrogen bromide, Br ⇌ CC(C)(C)CC(=O)CC(Br)CC1CC1 | addition of hydrogen bromide to the C=C bond | -0.737 | -0.244 |
| CC(C)(C)CC(=O)C=CCCc1ccccc1 + water, O ⇌ CC(C)(C)CC(O)(O)C=CCCc1ccccc1 | hydration of the carbonyl group | -0.040 | 0.486 |
| CC(C)(C)CC(=O)C=CCCc1ccccc1 + hydroxylamine, NO ⇌ CC(C)(C)CC(C=CCCc1ccccc1)=NO + water, O | oxime formation | -0.412 | -0.358 |
| CC(C)(C)CC(=O)C=CCCc1ccccc1 + hydrogen bromide, Br ⇌ CC(C)(C)CC(=O)CC(Br)CCc1ccccc1 | addition of hydrogen bromide to the C=C bond | -0.695 | -0.201 |
| CC(C)(C)CC(=O)C=CCCc1ccccc1 + hydrogen bromide, Br ⇌ CC(C)(C)CC(=O)C(Br)CCCc1ccccc1 | addition of hydrogen bromide to the C=C bond | -0.587 | -0.096 |
| CC(C)(C)CC(=O)C=CCF + methanol, CO ⇌ COC(O)(C=CCF)CC(C)(C)C | addition of methanol to the carbonyl group | -0.163 | 0.411 |
| CC(C)(C)CC(=O)C=CCF + water, O ⇌ CC(C)(C)CC(O)(O)C=CCF | hydration of the carbonyl group | -0.014 | 0.505 |
| CC(C)(C)CC(=O)C=CCF + hydrogen bromide, Br ⇌ CC(C)(C)CC(=O)C(Br)CCF | addition of hydrogen bromide to the C=C bond | -0.688 | -0.202 |
| CC(C)(C)CC(=O)C=CCF + bromine, BrBr ⇌ CC(C)(C)CC(=O)C(Br)C(Br)CF | addition of bromine to the C=C bond | -1.076 | -0.539 |
| CC(C)(C)CC(=O)C=CCS + water, O ⇌ CC(C)(C)CC(=O)C(O)CCS | addition of water to the C=C bond | -0.484 | 0.026 |
| CC(C)(C)CC(=O)C=CCS + chlorine, ClCl ⇌ CC(C)(CCl)CC(=O)C=CCS + hydrogen chloride, Cl | chlorination of a saturated carbon | -1.256 | -1.231 |
| CC(C)(C)CC(=O)C=CCS + chlorine, ClCl ⇌ CC(C)(C)C(Cl)C(=O)C=CCS + hydrogen chloride, Cl | chlorination of a saturated carbon | -1.230 | -1.200 |
| CC(C)(C)CC(=O)C=CCS + water, O ⇌ CC(C)(C)CC(=O)CC(O)CS | addition of water to the C=C bond | -0.495 | 0.010 |
| CC(C)(C)CC(=O)C=CCS(C)(=O)=O + chlorine, ClCl ⇌ CC(C)(C)CC(=O)C=CCS(=O)(=O)CCl + hydrogen chloride, Cl | chlorination of a saturated carbon | -0.990 | -0.975 |
| CC(C)(C)CC(=O)C=CCS(C)(=O)=O + water, O ⇌ CC(C)(C)CC(=O)CC(O)CS(C)(=O)=O | addition of water to the C=C bond | -0.547 | -0.051 |
| CC(C)(C)CC(=O)C=CCS(C)(=O)=O + hydrogen, [H][H] ⇌ CC(C)(C)CC(=O)CCCS(C)(=O)=O | hydrogenation of the C=C bond | -1.304 | -0.923 |
| CC(C)(C)CC(=O)C=CCS(C)(=O)=O + bromine, BrBr ⇌ CC(C)(C)CC(=O)C(Br)C(Br)CS(C)(=O)=O | addition of bromine to the C=C bond | -0.991 | -0.469 |
| CC(C)(C)CC(=O)C=CC[N+](=O)[O-] + 3 hydrogen, [H][H] ⇌ CC(C)(C)CC(=O)C=CCN + 2 water, O | reduction of the nitro group with hydrogen | -4.564 | -4.438 |
| CC(C)(C)CC(=O)C=CC[N+](=O)[O-] + hydrogen, [H][H] ⇌ CC(C)(C)CC(O)C=CC[N+](=O)[O-] | hydrogenation of the C=O bond | -0.546 | -0.183 |
| CC(C)(C)CC(=O)C=CC[N+](=O)[O-] + methane, C ⇌ CC(=O)C=CC[N+](=O)[O-] + neopentane, CC(C)(C)C | exchange of groups with methane | 0.048 | -0.017 |
| CC(C)(C)CC(=O)C=CC[N+](=O)[O-] + 1,3-butadiene, C=CC=C ⇌ CC(C)(C)CC(=O)C1CC=CCC1C[N+](=O)[O-] | Diels-Alder reaction with 1,3-butadiene | -1.842 | -1.173 |